# Computed electron affinities of radicals (gas phase, 298.15 K, ±0.5 kcal/mol)

radical	anion	electron affinity (kcal/mol)
C=CC(=O)C(=O)[CH]N	C=CC(=O)C(=O)[CH-]N	37.3
C=CC(=O)C(=O)C[NH]	C=CC(=O)C(=O)C[NH-]	44.4
CC(C=[N+]=[N-])CC[NH]	CC(C=[N+]=[N-])CC[NH-]	24.7
N#CN1CCC([NH])CC1	N#CN1CCC([NH-])CC1	33.6
[O-][N+]#C[CH]O	[O-][N+]#C[CH-]O	35.1
[O]CC#[N+][O-]	[O-]CC#[N+][O-]	66.2
C=CCN[C](S)C(=O)O	C=CCN[C-](S)C(=O)O	36.8
C=CCNC([S])C(=O)O	C=CCNC([S-])C(=O)O	66.1